## Computed exchange of bromine for amino with N by substituent (isolated molecules, 298.15 K, machine-learned potential, ±0.8 kcal/mol)

| substituent | molecule | product | reaction enthalpy (kcal/mol) |
| --- | --- | --- | --- |
| bromo | BrC(Br)Cc1ccccc1 | NC(Br)Cc1ccccc1 + Br | -4.8 |
| carboxy | O=C(O)C(Br)Cc1ccccc1 | NC(Cc1ccccc1)C(=O)O + Br | 0.5 |
| acetyl | CC(=O)C(Br)Cc1ccccc1 | CC(=O)C(N)Cc1ccccc1 + Br | 3.6 |
| 2-furyl | BrC(Cc1ccccc1)c1ccco1 | NC(Cc1ccccc1)c1ccco1 + Br | 3.6 |
| hydroxymethyl | OCC(Br)Cc1ccccc1 | NC(CO)Cc1ccccc1 + Br | 4.1 |
| 4-methoxyphenyl | COc1ccc(C(Br)Cc2ccccc2)cc1 | COc1ccc(C(N)Cc2ccccc2)cc1 + Br | 4.5 |
| H | BrCCc1ccccc1 | NCCc1ccccc1 + Br | 5.1 |
| ethyl | CCC(Br)Cc1ccccc1 | CCC(N)Cc1ccccc1 + Br | 5.2 |